Conformers (computed, isolated molecules, atoms numbered as in the SMILES, hydrogens last, ±0.4 kJ/mol)

**C[S@](=O)[C@@H]1NC(=O)[C@H]1CC#N**

conformer: shape | energy above the lowest (kJ/mol)
- 1: C1-S2-C4-N5 177°; C6-C8-C9-C10 167° | 0.0
- 2: C1-S2-C4-N5 179°; C6-C8-C9-C10 60° | 3.9
- 3: C1-S2-C4-N5 -75°; C6-C8-C9-C10 54° | 6.0
- 4: C1-S2-C4-N5 58°; C6-C8-C9-C10 169° | 9.3

**CNC(=O)c1coc(/N=C/N2CCC(N(C)C)CC2)c1P(C)C**

- 1: C1-N2-C3-O4 -1°; N2-C3-C5-C6 179°; O7-C8-N9-C10 -1°; N9-C10-N11-C12 -165°; C13-C14-N15-C16 -162° | 0.0
- 2: C1-N2-C3-O4 0°; N2-C3-C5-C6 179°; O7-C8-N9-C10 -3°; N9-C10-N11-C12 -1°; C13-C14-N15-C16 55° | 0.7
- 3: C1-N2-C3-O4 0°; N2-C3-C5-C6 -179°; O7-C8-N9-C10 4°; N9-C10-N11-C12 -169°; C13-C14-N15-C16 71° | 0.8
- 4: C1-N2-C3-O4 0°; N2-C3-C5-C6 -179°; O7-C8-N9-C10 -1°; N9-C10-N11-C12 -175°; C13-C14-N15-C16 -61° | 17.1
- 5: C1-N2-C3-O4 -3°; N2-C3-C5-C6 28°; O7-C8-N9-C10 -1°; N9-C10-N11-C12 165°; C13-C14-N15-C16 -58° | 24.4

**C=C(COC)CO/C=C/[N+](=O)[O-]**

- 1: C1-C2-C3-O4 109°; C2-C3-O4-C5 -80°; C1-C2-C6-O7 -24°; C2-C6-O7-C8 -77°; C6-O7-C8-C9 -1° | 0.0
- 2: C1-C2-C3-O4 -129°; C2-C3-O4-C5 -171°; C1-C2-C6-O7 -120°; C2-C6-O7-C8 -89°; C6-O7-C8-C9 173° | 0.4
- 3: C1-C2-C3-O4 -127°; C2-C3-O4-C5 -175°; C1-C2-C6-O7 -122°; C2-C6-O7-C8 -177°; C6-O7-C8-C9 0° | 0.6
- 4: C1-C2-C3-O4 -131°; C2-C3-O4-C5 -178°; C1-C2-C6-O7 -6°; C2-C6-O7-C8 179°; C6-O7-C8-C9 0° | 2.1
- 5: C1-C2-C3-O4 -131°; C2-C3-O4-C5 -178°; C1-C2-C6-O7 -10°; C2-C6-O7-C8 -78°; C6-O7-C8-C9 3° | 3.8